**Conformers, computed (isolated molecules, atoms numbered as in the SMILES, hydrogens last, ±0.1 kcal/mol)**

C1CC[C@H]2OCC[C@]23CCCC[C@H]3C1:

conformer,shape,ΔE (kcal/mol)
1,C7 on C8 axial; C4 on C8 equatorial; C14 on C13 equatorial,0.00
2,C7 on C8 axial; C4 on C8 equatorial; C14 on C13 equatorial,0.91
3,differs in other angles,3.02
4,differs in other angles,4.83

C1CC[C@H]2OCC[C@]23CCCC[C@@H]3C1:

conformer,shape,ΔE (kcal/mol)
1,C7 on C8 axial; C4 on C8 equatorial; C14 on C13 axial,0.00
2,C7 on C8 equatorial; C4 on C8 axial; C14 on C13 equatorial,2.06
3,differs in other angles,5.35

C1CC[C@H]2OCC[C@@]23CCCC[C@H]3C1:

conformer,shape,ΔE (kcal/mol)
1,C7 on C8 axial; C4 on C8 equatorial; C14 on C13 axial,0.00
2,differs in other angles,3.31
3,differs in other angles,6.41
4,differs in other angles,6.62